Computed reaction enthalpies from bond strengths (isolated molecules, 298.15 K, bond dissociation enthalpies in kJ/mol, from a machine-learned potential, ±2 kJ/mol)

N#CC=CCc1ccc(C(F)(F)F)cc1 + Cl -> N#CC=CCc1ccc(Cl)cc1 + FC(F)F
Broken: C-C in N#CC=CCc1ccc(C(F)(F)F)cc1 463, Cl-H in Cl 431
Formed: C-Cl in N#CC=CCc1ccc(Cl)cc1 406, C-H in FC(F)F 446
ΔH = 894 - 852 = 42 kJ/mol

N#CCC=CC(F)F + OO -> O + N#CC(O)C=CC(F)F
Broken: H-C in N#CCC=CC(F)F 345, O-O in OO 210
Formed: H-O in O 496, C-O in N#CC(O)C=CC(F)F 305
ΔH = 555 - 801 = -246 kJ/mol

N#CCC=CCC1CC1 + ClCl -> N#CCC=CCl + ClCC1CC1
Broken: C-C in N#CCC=CCC1CC1 417, Cl-Cl in ClCl 242
Formed: C-Cl in N#CCC=CCl 398, C-Cl in ClCC1CC1 344
ΔH = 659 - 742 = -83 kJ/mol

N#CCC=CCc1ccccc1 + Br -> BrC=CCc1ccccc1 + CC#N
Broken: C-C in N#CCC=CCc1ccccc1 398, Br-H in Br 365
Formed: C-Br in BrC=CCc1ccccc1 340, C-H in CC#N 403
ΔH = 763 - 743 = 20 kJ/mol

N#Cc1ccc(C=CCB(O)O)cc1 + OO -> N#Cc1ccc(C=CC(O)B(O)O)cc1 + O
Broken: C-H in N#Cc1ccc(C=CCB(O)O)cc1 329, O-O in OO 210
Formed: C-O in N#Cc1ccc(C=CC(O)B(O)O)cc1 304, H-O in O 496
ΔH = 539 - 800 = -261 kJ/mol